Vibrations (computed, isolated molecules, harmonic)

NCC[C@@H]1CCCCSC1, C8H17NS

Harmonic vibrations (cm^-1): 68, 74, 138, 159, 210, 221, 257, 265, 302, 341, 379, 436, 466, 492, 571, 673, 710, 753, 796, 819, 847, 868, 893, 922, 938, 980, 1014, 1034, 1063, 1073, 1111, 1118, 1133, 1170, 1185, 1211, 1237, 1245, 1263, 1289, 1315, 1330, 1335, 1358, 1362, 1382, 1393, 1402, 1405, 1431, 1463, 1469, 1480, 1483, 1494, 1501, 1524, 1661, 2993, 2999, 3017, 3020, 3021, 3024, 3033, 3047, 3062, 3069, 3072, 3073, 3079, 3097, 3099, 3503, 3587
Zero-point energy: 6.714 eV
Entropy at 298.15 K (vibrations below 60 cm^-1 counted as 60): 427.2 J/(mol K)
Rotational constants (GHz): 2.027, 0.672, 0.562

CC(C)c1cccc(CP(C)C)c1, C12H19P

Harmonic vibrations (cm^-1): 29, 40, 62, 93, 127, 163, 212, 215, 233, 245, 246, 260, 264, 303, 319, 335, 361, 459, 468, 543, 564, 623, 670, 712, 723, 725, 734, 766, 812, 835, 879, 908, 914, 920, 927, 933, 950, 969, 974, 991, 1016, 1088, 1108, 1141, 1155, 1169, 1188, 1208, 1235, 1271, 1314, 1315, 1329, 1344, 1352, 1381, 1402, 1420, 1457, 1464, 1469, 1477, 1478, 1481, 1492, 1497, 1509, 1512, 1526, 1633, 1652, 3024, 3027, 3030, 3033, 3035, 3040, 3091, 3103, 3109, 3114, 3114, 3117, 3117, 3118, 3120, 3159, 3169, 3176, 3196
Zero-point energy: 7.593 eV
Entropy at 298.15 K (vibrations below 60 cm^-1 counted as 60): 505.8 J/(mol K)
Rotational constants (GHz): 1.096, 0.431, 0.364

C#C[C@@]12CCC[C@@]1(C(=O)O)c1ocnc1C2, C12H11NO3

Harmonic vibrations (cm^-1): 57, 77, 107, 121, 129, 166, 232, 243, 277, 320, 325, 368, 397, 425, 470, 492, 571, 594, 627, 644, 646, 653, 656, 694, 729, 741, 769, 789, 832, 838, 863, 888, 924, 938, 963, 998, 1041, 1065, 1073, 1093, 1111, 1144, 1160, 1174, 1196, 1233, 1256, 1272, 1281, 1299, 1303, 1322, 1333, 1360, 1365, 1418, 1490, 1492, 1507, 1514, 1518, 1628, 1801, 2161, 3070, 3077, 3095, 3097, 3117, 3136, 3150, 3155, 3285, 3460, 3764
Zero-point energy: 5.739 eV
Entropy at 298.15 K (vibrations below 60 cm^-1 counted as 60): 469.6 J/(mol K)
Rotational constants (GHz): 0.787, 0.621, 0.467